## Conformers, computed (gas phase, atoms numbered as in the SMILES, hydrogens last, machine-learned potential, ±0.004 eV)

### CC(=O)N[C@@H]1CC[C@H]1c1ccco1

conformer: shape, ΔE (eV)
- 1: C1-C2-N4-C5 -176°; C2-N4-C5-C6 -145°; C7-C8-C9-C10 110°, 0.000
- 2: C1-C2-N4-C5 179°; C2-N4-C5-C6 56°; C7-C8-C9-C10 -131°, 0.011
- 3: C1-C2-N4-C5 180°; C2-N4-C5-C6 -125°; C7-C8-C9-C10 -134°, 0.042
- 4: C1-C2-N4-C5 13°; C2-N4-C5-C6 -166°; C7-C8-C9-C10 -138°, 0.052
- 5: C1-C2-N4-C5 176°; C2-N4-C5-C6 55°; C7-C8-C9-C10 0°, 0.054

### CC(=O)O[C@@H]1CC[C@@H]1Br

- 1: C1-C2-O4-C5 -178°; C2-O4-C5-C6 176°, 0.000
- 2: C1-C2-O4-C5 -175°; C2-O4-C5-C6 -170°, 0.058
- 3: C1-C2-O4-C5 179°; C2-O4-C5-C6 -75°, 0.070
- 4: C1-C2-O4-C5 176°; C2-O4-C5-C6 43°, 0.215

18
CC(=O)O[C@@H]1CC[C@@H]1Br conformer 1, 0.000 eV
C -0.9415 -2.0077 2.1892
C -0.3819 -1.5855 0.8670
O -0.3733 -2.2417 -0.1419
O 0.1312 -0.3367 0.9339
C 0.6314 0.1542 -0.2937
C 1.1250 1.5985 -0.2623
C 0.5487 1.7531 -1.6920
C -0.3433 0.5246 -1.4283
Br -2.0901 1.0303 -0.7602
H -1.3421 -3.0113 2.1070
H -1.7233 -1.3126 2.4876
H -0.1599 -1.9741 2.9452
H 1.3743 -0.5369 -0.6929
H 0.5473 2.1769 0.4549
H 2.1871 1.7644 -0.1092
H 1.2875 1.5269 -2.4596
H 0.0416 2.6809 -1.9354
H -0.5187 -0.2034 -2.2096

18
CC(=O)O[C@@H]1CC[C@@H]1Br conformer 2, 0.058 eV
C 2.6095 1.0632 -0.9106
C 1.8049 -0.0778 -0.3705
O 2.2399 -1.0476 0.1883
O 0.4836 0.1225 -0.6057
C -0.3906 -0.8444 -0.0391
C -1.7997 -0.6185 -0.6114
C -2.1212 0.2925 0.5986
C -0.9550 -0.3883 1.3245
Br 0.1507 0.6876 2.4791
H 2.3163 1.9771 -0.3976
H 2.4020 1.1948 -1.9703
H 3.6637 0.8678 -0.7528
H 0.0637 -1.8284 -0.0839
H -1.8312 -0.1675 -1.5989
H -2.3778 -1.5396 -0.6050
H -3.1005 0.2204 1.0627
H -1.8889 1.3317 0.3802
H -1.2695 -1.2455 1.9123

18
CC(=O)O[C@@H]1CC[C@@H]1Br conformer 3, 0.070 eV
C 3.1155 0.3984 0.0916
C 1.7260 0.3600 0.6499
O 1.4340 0.2910 1.8156
O 0.8092 0.4129 -0.3391
C -0.5353 0.3626 0.0995
C -1.1390 -0.9662 0.5668
C -2.4410 -0.5332 -0.1505
C -1.6060 0.4503 -0.9949
Br -1.0462 -0.3502 -2.6683
H 3.2474 -0.4176 -0.6153
H 3.2643 1.3301 -0.4500
H 3.8315 0.3172 0.9010
H -0.7081 1.1455 0.8389
H -1.1638 -1.1487 1.6356
H -0.6683 -1.8003 0.0504
H -2.9994 -1.2870 -0.6953
H -3.1107 0.0118 0.5135
H -2.0101 1.4231 -1.2493

18
CC(=O)O[C@@H]1CC[C@@H]1Br conformer 4, 0.215 eV
C -2.4657 -1.4692 0.6604
C -1.3216 -0.7109 0.0591
O -1.0100 -0.7238 -1.1015
O -0.6858 0.0006 1.0146
C 0.4858 0.7469 0.7090
C 0.5523 1.5879 -0.5891
C 1.6035 0.6114 -1.1778
C 1.7421 -0.0155 0.2164
Br 1.7786 -1.9358 0.3855
H -3.1403 -0.7836 1.1687
H -2.0812 -2.1680 1.4006
H -2.9901 -2.0052 -0.1223
H 0.6600 1.3022 1.6257
H 0.9502 2.5786 -0.3795
H -0.3728 1.6764 -1.1470
H 1.1597 -0.0707 -1.8933
H 2.5142 1.0468 -1.5804
H 2.6211 0.3319 0.7509

### CC(=O)O[C@@H]1CC[C@H]1Br

- 1: C1-C2-O4-C5 -179°; C2-O4-C5-C6 -81°, 0.000
- 2: C1-C2-O4-C5 -180°; C2-O4-C5-C6 56°, 0.068
- 3: C1-C2-O4-C5 178°; C2-O4-C5-C6 176°, 0.129
- 4: C1-C2-O4-C5 -179°; C2-O4-C5-C6 -81°, 0.134

18
CC(=O)O[C@@H]1CC[C@H]1Br conformer 1, 0.000 eV
C -2.2585 0.9271 2.0113
C -0.8553 0.7022 1.5381
O 0.1411 1.1571 2.0357
O -0.8360 -0.0973 0.4488
C 0.4589 -0.3860 -0.0538
C 1.1642 0.6465 -0.9488
C 1.6287 -0.5406 -1.8301
C 0.4562 -1.3360 -1.2387
Br 0.6790 -3.2231 -0.8974
H -2.7230 -0.0296 2.2392
H -2.2465 1.5589 2.8914
H -2.8396 1.3958 1.2201
H 1.1080 -0.7258 0.7506
H 1.9191 1.2668 -0.4777
H 0.4340 1.2671 -1.4647
H 2.5819 -0.9406 -1.4935
H 1.6410 -0.4129 -2.9077
H -0.4530 -1.2297 -1.8228

18
CC(=O)O[C@@H]1CC[C@H]1Br conformer 2, 0.068 eV
C 0.7546 -2.7815 -1.1261
C 0.6291 -1.4888 -0.3780
O 1.2871 -1.1719 0.5795
O -0.3334 -0.7200 -0.9264
C -0.6008 0.5571 -0.3616
C 0.4891 1.6331 -0.1955
C -0.3043 2.1211 1.0441
C -0.9334 0.7216 1.1199
Br -2.7911 0.5673 1.6330
H 1.5358 -3.3821 -0.6752
H -0.1942 -3.3128 -1.0960
H 0.9873 -2.5803 -2.1694
H -1.4198 0.9448 -0.9625
H 0.6104 2.3271 -1.0219
H 1.4420 1.2009 0.0887
H 0.2596 2.4446 1.9128
H -1.0453 2.8722 0.7807
H -0.3724 0.0478 1.7538

18
CC(=O)O[C@@H]1CC[C@H]1Br conformer 3, 0.129 eV
C -2.9443 -0.6413 0.1634
C -1.7049 -0.2030 -0.5555
O -1.6668 0.4408 -1.5704
O -0.5959 -0.6312 0.0888
C 0.6377 -0.2895 -0.5544
C 1.7889 -0.7546 0.3487
C 1.8662 0.6738 0.9386
C 1.0250 1.1711 -0.2529
Br 2.1164 1.9021 -1.6745
H -3.8158 -0.2659 -0.3601
H -2.9731 -1.7280 0.2093
H -2.9284 -0.2688 1.1855
H 0.6084 -0.5914 -1.5967
H 2.6698 -1.0070 -0.2357
H 1.5464 -1.5678 1.0262
H 2.8481 1.1196 1.0612
H 1.3036 0.7650 1.8660
H 0.2188 1.8760 -0.0874

18
CC(=O)O[C@@H]1CC[C@H]1Br conformer 4, 0.134 eV
C 1.0404 1.6123 -2.3420
C 0.1898 1.4273 -1.1225
O -0.2920 2.3064 -0.4579
O 0.0159 0.1159 -0.8485
C -0.8013 -0.1460 0.2990
C -0.0240 -0.0035 1.6198
C 0.2789 -1.5205 1.5729
C -0.8108 -1.6696 0.4938
Br -2.5032 -2.2770 1.2169
H 1.1770 2.6711 -2.5280
H 2.0035 1.1283 -2.1952
H 0.5601 1.1402 -3.1963
H -1.7515 0.3693 0.2001
H -0.6888 0.2655 2.4367
H 0.8163 0.6837 1.5957
H 0.1387 -2.0932 2.4840
H 1.2603 -1.7354 1.1541
H -0.6094 -2.2748 -0.3826

### CC(=O)O[C@@H]1CC[C@H]1C(C)=O

- 1: C1-C2-O4-C5 179°; C2-O4-C5-C6 171°; C7-C8-C9-C10 -135°, 0.000
- 2: C1-C2-O4-C5 180°; C2-O4-C5-C6 -78°; C7-C8-C9-C10 178°, 0.051
- 3: C1-C2-O4-C5 -177°; C2-O4-C5-C6 -75°; C7-C8-C9-C10 -78°, 0.062
- 4: C1-C2-O4-C5 177°; C2-O4-C5-C6 176°; C7-C8-C9-C10 -172°, 0.062

### CC(=O)O[C@@H]1CC[C@H]1C(N)=O

- 1: C1-C2-O4-C5 177°; C2-O4-C5-C6 -166°; C7-C8-C9-N10 130°; C8-C9-N10-H21 7°; hydrogen bond N10-H···O3 1.93 Å, 0.000
- 2: C1-C2-O4-C5 -179°; C2-O4-C5-C6 -75°; C7-C8-C9-N10 171°; C8-C9-N10-H21 -172°, 0.116
- 3: C1-C2-O4-C5 -179°; C2-O4-C5-C6 -75°; C7-C8-C9-N10 -134°; C8-C9-N10-H21 -175°, 0.123
- 4: C1-C2-O4-C5 -179°; C2-O4-C5-C6 -76°; C7-C8-C9-N10 -122°; C8-C9-N10-H21 -179°, 0.124

### CC(=O)O[C@@H]1CC[C@@H]1C1CC1

- 1: C1-C2-O4-C5 -177°; C2-O4-C5-C6 178°; C7-C8-C9-C10 167°, 0.000
- 2: C1-C2-O4-C5 180°; C2-O4-C5-C6 178°; C7-C8-C9-C10 -22°, 0.055
- 3: C1-C2-O4-C5 -177°; C2-O4-C5-C6 -179°; C7-C8-C9-C10 -35°, 0.063
- 4: C1-C2-O4-C5 180°; C2-O4-C5-C6 -76°; C7-C8-C9-C10 163°, 0.071
- 5: C1-C2-O4-C5 -180°; C2-O4-C5-C6 -82°; C7-C8-C9-C10 -33°, 0.132